**Calculated deprotonation enthalpy by substituent (gas phase, 298.15 K, ±2 kJ/mol)**

substituent  molecule           product                deprotonation enthalpy (kJ/mol)
carboxy      N#CCOC(=N)CC(=O)O  N#C[CH-]OC(=N)CC(=O)O  1475
bromo        N#CCOC(=N)CBr      N#C[CH-]OC(=N)CBr      1504
vinyl        C=CCC(=N)OCC#N     C=CCC(=N)O[CH-]C#N     1518
methyl       CCC(=N)OCC#N       CCC(=N)O[CH-]C#N       1519
H            CC(=N)OCC#N        CC(=N)O[CH-]C#N        1520
oxiranyl     N#CCOC(=N)CC1CO1   N#C[CH-]OC(=N)CC1CO1   1538

substituent      molecule                product                     deprotonation enthalpy (kJ/mol)
nitro            CC(=O)OCSC[N+](=O)[O-]  CC(=O)OCS[CH-][N+](=O)[O-]  1430
formyl           CC(=O)OCSCC=O           CC(=O)OCS[CH-]C=O           1452
methylsulfonyl   CC(=O)OCSCS(C)(=O)=O    CC(=O)OCS[CH-]S(C)(=O)=O    1467
acetyl           CC(=O)CSCOC(C)=O        CC(=O)[CH-]SCOC(C)=O        1467
cyano            CC(=O)OCSCC#N           CC(=O)OCS[CH-]C#N           1470
carboxy          CC(=O)OCSCC(=O)O        CC(=O)OCS[CH-]C(=O)O        1470
methoxycarbonyl  COC(=O)CSCOC(C)=O       COC(=O)[CH-]SCOC(C)=O       1475
carbamoyl        CC(=O)OCSCC(N)=O        CC(=O)OCS[CH-]C(N)=O        1490